**Conformers (calculated, gas phase, atoms numbered as in the SMILES, hydrogens last, ±0.1 kcal/mol)**

**CP(C)[C@H](F)C[Si](C)(C)C**

conformer,shape,relative energy (kcal/mol)
1,C1-P2-C4-F5 -45°; P2-C4-C6-Si7 -61°; C4-C6-Si7-C8 -157°,0.00
2,C1-P2-C4-F5 -50°; P2-C4-C6-Si7 175°; C4-C6-Si7-C8 -79°,0.35
3,C1-P2-C4-F5 -69°; P2-C4-C6-Si7 167°; C4-C6-Si7-C8 162°,1.25
4,C1-P2-C4-F5 -72°; P2-C4-C6-Si7 55°; C4-C6-Si7-C8 161°,2.18

**CP(C)[C@H](F)Cc1ccc(N)cc1**

conformer,shape,relative energy (kcal/mol)
1,C1-P2-C4-F5 40°; P2-C4-C6-C7 55°; C4-C6-C7-C8 -102°; C9-C10-N11-H25 -27°,0.00
2,C1-P2-C4-F5 40°; P2-C4-C6-C7 55°; C4-C6-C7-C8 75°; C9-C10-N11-H25 -157°,0.01
3,C1-P2-C4-F5 52°; P2-C4-C6-C7 -171°; C4-C6-C7-C8 -82°; C9-C10-N11-H25 -157°,0.79
4,C1-P2-C4-F5 -51°; P2-C4-C6-C7 -69°; C4-C6-C7-C8 -80°; C9-C10-N11-H25 156°,0.99
5,C1-P2-C4-F5 -51°; P2-C4-C6-C7 -61°; C4-C6-C7-C8 -75°; C9-C10-N11-H25 28°,1.10

**CP(C)C[C@H](F)C(F)F**

conformer,shape,relative energy (kcal/mol)
1,C1-P2-C4-C5 85°; P2-C4-C5-F6 -64°; C4-C5-C7-F8 51°,0.00
2,C1-P2-C4-C5 172°; P2-C4-C5-F6 58°; C4-C5-C7-F8 -57°,0.33
3,C1-P2-C4-C5 -79°; P2-C4-C5-F6 -71°; C4-C5-C7-F8 49°,1.26
4,C1-P2-C4-C5 -178°; P2-C4-C5-F6 -171°; C4-C5-C7-F8 179°,1.46
5,C1-P2-C4-C5 48°; P2-C4-C5-F6 -74°; C4-C5-C7-F8 50°,1.50

**CP(C)C[C@H](F)[N+](=O)[O-]**

conformer,shape,relative energy (kcal/mol)
1,C1-P2-C4-C5 85°; P2-C4-C5-F6 -67°; C4-C5-N7-O8 -78°,0.00
2,C1-P2-C4-C5 173°; P2-C4-C5-F6 -177°; C4-C5-N7-O8 74°,0.39
3,C1-P2-C4-C5 67°; P2-C4-C5-F6 172°; C4-C5-N7-O8 -99°,1.22
4,C1-P2-C4-C5 -57°; P2-C4-C5-F6 -75°; C4-C5-N7-O8 -79°,1.24
5,C1-P2-C4-C5 -37°; P2-C4-C5-F6 63°; C4-C5-N7-O8 -67°,1.86

**CP(C)C[C@H](F)[SiH3]**

conformer,shape,relative energy (kcal/mol)
1,C1-P2-C4-C5 84°; P2-C4-C5-F6 -60°,0.00
2,C1-P2-C4-C5 75°; P2-C4-C5-F6 178°,0.34
3,C1-P2-C4-C5 -177°; P2-C4-C5-F6 -65°,1.34
4,C1-P2-C4-C5 -55°; P2-C4-C5-F6 -71°,1.42
5,C1-P2-C4-C5 94°; P2-C4-C5-F6 67°,2.44

**CP(C)C[C@H](F)c1ccncc1**

conformer,shape,relative energy (kcal/mol)
1,C1-P2-C4-C5 -93°; P2-C4-C5-F6 -177°; C4-C5-C7-C8 76°,0.00
2,C1-P2-C4-C5 -175°; P2-C4-C5-F6 -62°; C4-C5-C7-C8 93°,0.52
3,C1-P2-C4-C5 -168°; P2-C4-C5-F6 66°; C4-C5-C7-C8 99°,1.14
4,C1-P2-C4-C5 -87°; P2-C4-C5-F6 59°; C4-C5-C7-C8 110°,1.27
5,C1-P2-C4-C5 -179°; P2-C4-C5-F6 -169°; C4-C5-C7-C8 -95°,1.37